Vibrations of CC(=O)/C=C\P, C4H7OP, computed (isolated molecules, harmonic)

Frequencies (harmonic, cm-1): 61, 104, 144, 292, 316, 346, 451, 568, 656, 661, 715, 832, 865, 935, 990, 993, 1046, 1122, 1192, 1225, 1388, 1408, 1474, 1484, 1606, 1732, 2397, 2460, 3045, 3115, 3158, 3168, 3179
Zero-point energy: 258.0 kJ/mol
Entropy at 298.15 K (vibrations below 60 cm^-1 counted as 60): 355.3 J/(mol K)
Rotational constants (GHz): 7.033, 1.718, 1.405